# Enthalpies of homolysis (calculated, gas phase, 298.15 K, some bonds left out, ±0.5 kcal/mol)

## COc1c[nH]c(F)n1

bond: radicals formed | enthalpy of homolysis (kcal/mol)
C-O: methyl radical, [CH3] + [O]c1c[nH]c(F)n1 | 57.1
N-H: COC1=C[N]C(F)=N1 + hydrogen atom, [H] | 78.5
C-H: [CH2]Oc1c[nH]c(F)n1 + hydrogen atom, [H] | 97.9
C-O: methoxy radical, C[O] + Fc1n[c]c[nH]1 | 106.9
C-H: COc1[c][nH]c(F)n1 + hydrogen atom, [H] | 116.2
C-F: COc1c[nH][c]n1 + fluorine atom, [F] | 129.4

## NC(N)C(=O)OCCl

C-N: amino radical, [NH2] + N[CH]C(=O)OCCl | 69.5
C-H: N[C](N)C(=O)OCCl + hydrogen atom, [H] | 73.5
C-Cl: [CH2]OC(=O)C(N)N + chlorine atom, [Cl] | 82.3
C-C: N[CH]N + O=[C]OCCl | 85.8
C-O: NC(N)[C]=O + [O]CCl | 95.4
C-H: NC(N)C(=O)O[CH]Cl + hydrogen atom, [H] | 98.5
N-H: [NH]C(N)C(=O)OCCl + hydrogen atom, [H] | 102.7

## CN(C)C(CO)CO

C-N: methyl radical, [CH3] + C[N]C(CO)CO | 78.5
C-C: CN(C)[CH]CO + [CH2]O | 79.0
C-N: C[N]C + OC[CH]CO | 80.8
C-H: CN(C)[C](CO)CO + hydrogen atom, [H] | 91.8
C-H: CN(C)C([CH]O)CO + hydrogen atom, [H] | 93.0
C-H: [CH2]N(C)C(CO)CO + hydrogen atom, [H] | 94.6
C-O: [CH2]C(CO)N(C)C + hydroxyl radical, [OH] | 94.9
O-H: CN(C)C(C[O])CO + hydrogen atom, [H] | 104.1

## SCSCCl

C-S: sulfanyl radical, [SH] + [CH2]SCCl | 68.9
C-S: [CH2]S + [S]CCl | 69.4
C-S: [S]CS + [CH2]Cl | 72.4
C-Cl: [CH2]SCS + chlorine atom, [Cl] | 77.2
S-H: [S]CSCCl + hydrogen atom, [H] | 87.5
C-H: S[CH]SCCl + hydrogen atom, [H] | 91.8
C-H: SCS[CH]Cl + hydrogen atom, [H] | 94.0

## CC(=O)CCC(O)Br

C-Br: CC(=O)CC[CH]O + bromine atom, [Br] | 68.0
C-C: [CH2]C(C)=O + [CH2]C(O)Br | 84.4
C-C: acetyl radical, C[C]=O + [CH2]CC(O)Br | 85.3
C-C: methyl radical, [CH3] + O=[C]CCC(O)Br | 86.3
C-C: [CH2]CC(C)=O + O[CH]Br | 90.5
C-H: CC(=O)[CH]CC(O)Br + hydrogen atom, [H] | 92.3
C-H: CC(=O)CC[C](O)Br + hydrogen atom, [H] | 95.4
C-H: [CH2]C(=O)CCC(O)Br + hydrogen atom, [H] | 96.4
C-O: CC(=O)CC[CH]Br + hydroxyl radical, [OH] | 97.7
C-H: CC(=O)C[CH]C(O)Br + hydrogen atom, [H] | 98.0
O-H: CC(=O)CCC([O])Br + hydrogen atom, [H] | 105.6

## acetoxycyclopentane, CC(=O)OC1CCCC1

C-O: CC([O])=O + [CH]1CCCC1 | 87.9
C-C: methyl radical, [CH3] + O=[C]OC1CCCC1 | 93.5
C-H: CC(=O)OC1C[CH]CC1 + hydrogen atom, [H] | 96.6
C-H: CC(=O)O[C]1CCCC1 + hydrogen atom, [H] | 97.7
C-H: CC(=O)OC1[CH]CCC1 + hydrogen atom, [H] | 97.8
C-H: [CH2]C(=O)OC1CCCC1 + hydrogen atom, [H] | 98.3
C-O: acetyl radical, C[C]=O + [O]C1CCCC1 | 99.4